Calculated conformers (gas phase, atoms numbered as in the SMILES, hydrogens last, ±0.4 kJ/mol)

C#CC[C@@](N)(O)CS(C)(=O)=O:

conformer: shape, ΔE (kJ/mol)
- 1: C2-C3-C4-N5 57°; C3-C4-N5-H15 70°; C3-C4-O6-H17 166°; C3-C4-C7-S8 -174°; C4-C7-S8-C9 -79°; hydrogen bond O6-H···O10 1.89 Å, 0.0
- 2: C2-C3-C4-N5 64°; C3-C4-N5-H15 -163°; C3-C4-O6-H17 -86°; C3-C4-C7-S8 -179°; C4-C7-S8-C9 77°; hydrogen bond N5-H···O11 2.06 Å, 2.0
- 3: C2-C3-C4-N5 60°; C3-C4-N5-H15 162°; C3-C4-O6-H17 176°; C3-C4-C7-S8 174°; C4-C7-S8-C9 -91°; hydrogen bond O6-H···O11 2.08 Å, 2.9
- 4: C2-C3-C4-N5 -57°; C3-C4-N5-H15 49°; C3-C4-O6-H17 176°; C3-C4-C7-S8 174°; C4-C7-S8-C9 -90°; hydrogen bond O6-H···O10 2.06 Å, 4.7
- 5: C2-C3-C4-N5 175°; C3-C4-N5-H15 71°; C3-C4-O6-H17 165°; C3-C4-C7-S8 -179°; C4-C7-S8-C9 169°; hydrogen bond N5-H···O10 2.29 Å; hydrogen bond O6-H···O11 1.97 Å, 7.3

C#CC[C@@](N)(O)OC(C)=O:

- 1: C2-C3-C4-N5 59°; C3-C4-N5-H14 180°; C3-C4-O6-H16 65°; C3-C4-O7-C8 -70°; C4-O7-C8-C9 175°; hydrogen bond O6-H···O10 1.92 Å, 0.0
- 2: C2-C3-C4-N5 -177°; C3-C4-N5-H14 171°; C3-C4-O6-H16 55°; C3-C4-O7-C8 66°; C4-O7-C8-C9 -179°; hydrogen bond N5-H···O10 2.22 Å, 6.6
- 3: C2-C3-C4-N5 51°; C3-C4-N5-H14 74°; C3-C4-O6-H16 172°; C3-C4-O7-C8 -166°; C4-O7-C8-C9 -172°; hydrogen bond O6-H···O10 1.91 Å, 7.0
- 4: C2-C3-C4-N5 -54°; C3-C4-N5-H14 58°; C3-C4-O6-H16 -168°; C3-C4-O7-C8 71°; C4-O7-C8-C9 180°; hydrogen bond N5-H···O10 2.14 Å, 9.2
- 5: C2-C3-C4-N5 -56°; C3-C4-N5-H14 -53°; C3-C4-O6-H16 175°; C3-C4-O7-C8 -164°; C4-O7-C8-C9 -176°; hydrogen bond O6-H···O10 1.96 Å, 10.5

C#CC[C@@](N)(O)[S@@](C)=O:

- 1: C2-C3-C4-N5 -61°; C3-C4-N5-H13 42°; C3-C4-O6-H15 79°; C3-C4-S7-C8 170°; hydrogen bond O6-H···O9 2.00 Å, 0.0
- 2: C2-C3-C4-N5 48°; C3-C4-N5-H13 20°; C3-C4-O6-H15 83°; C3-C4-S7-C8 171°; hydrogen bond O6-H···O9 1.93 Å, 3.4
- 3: C2-C3-C4-N5 -57°; C3-C4-N5-H13 180°; C3-C4-O6-H15 168°; C3-C4-S7-C8 76°; hydrogen bond O6-H···O9 2.26 Å, 10.1
- 4: C2-C3-C4-N5 -47°; C3-C4-N5-H13 40°; C3-C4-O6-H15 -155°; C3-C4-S7-C8 -52°, 11.1
- 5: C2-C3-C4-N5 53°; C3-C4-N5-H13 -27°; C3-C4-O6-H15 146°; C3-C4-S7-C8 103°; hydrogen bond O6-H···O9 1.87 Å, 11.7

C#CC[C@@](N)(O)c1ccc(OC)cc1:

- 1: C2-C3-C4-N5 -64°; C3-C4-N5-H18 57°; C3-C4-O6-H20 -52°; C3-C4-C7-C8 78°; C9-C10-O11-C12 180°, 0.0
- 2: C2-C3-C4-N5 -64°; C3-C4-N5-H18 176°; C3-C4-O6-H20 -52°; C3-C4-C7-C8 85°; C9-C10-O11-C12 1°, 0.3
- 3: C2-C3-C4-N5 -173°; C3-C4-N5-H18 68°; C3-C4-O6-H20 46°; C3-C4-C7-C8 -115°; C9-C10-O11-C12 -1°, 4.8
- 4: C2-C3-C4-N5 -56°; C3-C4-N5-H18 61°; C3-C4-O6-H20 176°; C3-C4-C7-C8 94°; C9-C10-O11-C12 1°, 6.9
- 5: C2-C3-C4-N5 -180°; C3-C4-N5-H18 66°; C3-C4-O6-H20 172°; C3-C4-C7-C8 88°; C9-C10-O11-C12 -179°, 10.4

C#CCC[C@@](N)(O)Br:

- 1: C2-C3-C4-C5 57°; C3-C4-C5-N6 172°; C4-C5-N6-H14 -65°; C4-C5-O7-H16 44°, 0.0
- 2: C2-C3-C4-C5 179°; C3-C4-C5-N6 -65°; C4-C5-N6-H14 -59°; C4-C5-O7-H16 168°, 12.5
- 3: C2-C3-C4-C5 179°; C3-C4-C5-N6 -177°; C4-C5-N6-H14 50°; C4-C5-O7-H16 -169°, 12.8
- 4: C2-C3-C4-C5 -72°; C3-C4-C5-N6 56°; C4-C5-N6-H14 48°; C4-C5-O7-H16 -169°, 13.2
- 5: C2-C3-C4-C5 175°; C3-C4-C5-N6 -174°; C4-C5-N6-H14 -45°; C4-C5-O7-H16 -101°, 14.9

C#CCC[C@@](N)(O)C(C)(C)C:

- 1: C2-C3-C4-C5 -57°; C3-C4-C5-N6 -43°; C4-C5-N6-H17 63°; C4-C5-O7-H19 -53°; C4-C5-C8-C9 64°, 0.0
- 2: C2-C3-C4-C5 81°; C3-C4-C5-N6 -51°; C4-C5-N6-H17 -62°; C4-C5-O7-H19 -164°; C4-C5-C8-C9 73°, 3.9
- 3: C2-C3-C4-C5 176°; C3-C4-C5-N6 -64°; C4-C5-N6-H17 -52°; C4-C5-O7-H19 -81°; C4-C5-C8-C9 54°, 4.3
- 4: C2-C3-C4-C5 85°; C3-C4-C5-N6 -46°; C4-C5-N6-H17 -155°; C4-C5-O7-H19 -101°; C4-C5-C8-C9 64°, 7.6
- 5: C2-C3-C4-C5 -59°; C3-C4-C5-N6 69°; C4-C5-N6-H17 51°; C4-C5-O7-H19 -164°; C4-C5-C8-C9 -43°, 12.0